A relaxed molecule, computed positions (Å). Atoms in no particular order

atom x y z
H1 1.265 -1.843 -1.380
H2 1.778 0.565 -1.088
O3 0.140 0.229 1.826
H4 -1.480 -0.774 1.119
H5 -0.325 -0.222 -2.378
H6 -2.331 0.477 -1.223
C7 -0.723 1.290 -0.068
H8 2.304 -0.336 0.327
H9 0.352 -1.856 0.113
C10 0.636 -1.229 -0.736
H11 -1.197 -1.646 -1.815
H12 1.170 0.366 3.380
C13 -1.506 0.098 -0.618
H14 -1.353 1.859 0.615
C15 -0.615 -0.786 -1.486
H16 1.137 1.778 0.921
C17 1.426 -0.024 -0.236
H18 -0.452 1.948 -0.897
O19 1.330 -0.136 2.574
O20 -2.127 -0.648 0.419
C21 0.572 0.889 0.629

SMILES: OO[C@H]1CCC[C@@H](O)C1